## Computed bond lengths and angles (gas phase, atoms numbered as in the SMILES, hydrogens last)

### CC(C)(C)CC(=O)/C=C\c1cccs1

{"bond": "C1-C2", "length_angstrom": 1.528}
{"bond": "C2-C3", "length_angstrom": 1.527}
{"bond": "C2-C4", "length_angstrom": 1.526}
{"bond": "C2-C5", "length_angstrom": 1.545}
{"bond": "C5-C6", "length_angstrom": 1.514}
{"bond": "C6=O7", "length_angstrom": 1.221}
{"bond": "C6-C8", "length_angstrom": 1.473}
{"bond": "C8=C9", "length_angstrom": 1.354}
{"bond": "C9-C10", "length_angstrom": 1.446}
{"bond": "C10:C11", "length_angstrom": 1.381}
{"bond": "C11:C12", "length_angstrom": 1.414}
{"bond": "C12:C13", "length_angstrom": 1.370}
{"bond": "C13:S14", "length_angstrom": 1.701}
{"bond": "S14:C10", "length_angstrom": 1.734}

{"angle": "C1-C2-C3", "value_degrees": 109.1}
{"angle": "C1-C2-C4", "value_degrees": 109.6}
{"angle": "C1-C2-C5", "value_degrees": 110.8}
{"angle": "C3-C2-C4", "value_degrees": 109.3}
{"angle": "C3-C2-C5", "value_degrees": 107.5}
{"angle": "C4-C2-C5", "value_degrees": 110.5}
{"angle": "C2-C5-C6", "value_degrees": 113.8}
{"angle": "C5-C6-O7", "value_degrees": 120.2}
{"angle": "C5-C6-C8", "value_degrees": 116.2}
{"angle": "O7-C6-C8", "value_degrees": 123.6}
{"angle": "C6-C8-C9", "value_degrees": 129.9}
{"angle": "C8-C9-C10", "value_degrees": 133.7}
{"angle": "C9-C10-C11", "value_degrees": 134.5}
{"angle": "C9-C10-S14", "value_degrees": 115.4}

### C/N=C(/COC(C)=O)C(F)(F)F

{"bond": "C1-N2", "length_angstrom": 1.451}
{"bond": "N2=C3", "length_angstrom": 1.260}
{"bond": "C3-C4", "length_angstrom": 1.513}
{"bond": "C4-O5", "length_angstrom": 1.412}
{"bond": "O5-C6", "length_angstrom": 1.355}
{"bond": "C6-C7", "length_angstrom": 1.495}
{"bond": "C6=O8", "length_angstrom": 1.201}
{"bond": "C3-C9", "length_angstrom": 1.527}
{"bond": "C9-F10", "length_angstrom": 1.336}
{"bond": "C9-F11", "length_angstrom": 1.337}
{"bond": "C9-F12", "length_angstrom": 1.334}

{"angle": "C1-N2-C3", "value_degrees": 122.8}
{"angle": "N2-C3-C4", "value_degrees": 120.6}
{"angle": "N2-C3-C9", "value_degrees": 124.9}
{"angle": "C4-C3-C9", "value_degrees": 114.6}
{"angle": "C3-C4-O5", "value_degrees": 111.1}
{"angle": "C4-O5-C6", "value_degrees": 114.7}
{"angle": "O5-C6-C7", "value_degrees": 110.6}
{"angle": "O5-C6-O8", "value_degrees": 123.2}
{"angle": "C7-C6-O8", "value_degrees": 126.2}
{"angle": "C3-C9-F10", "value_degrees": 111.6}
{"angle": "C3-C9-F11", "value_degrees": 110.9}
{"angle": "C3-C9-F12", "value_degrees": 111.9}
{"angle": "F10-C9-F11", "value_degrees": 107.1}
{"angle": "F10-C9-F12", "value_degrees": 107.7}

### C/N=C(\COC(C)=O)C(F)(F)F

{"bond": "C1-N2", "length_angstrom": 1.457}
{"bond": "N2=C3", "length_angstrom": 1.263}
{"bond": "C3-C4", "length_angstrom": 1.512}
{"bond": "C4-O5", "length_angstrom": 1.430}
{"bond": "O5-C6", "length_angstrom": 1.353}
{"bond": "C6-C7", "length_angstrom": 1.495}
{"bond": "C6=O8", "length_angstrom": 1.203}
{"bond": "C3-C9", "length_angstrom": 1.522}
{"bond": "C9-F10", "length_angstrom": 1.320}
{"bond": "C9-F11", "length_angstrom": 1.342}
{"bond": "C9-F12", "length_angstrom": 1.342}

{"angle": "C1-N2-C3", "value_degrees": 119.1}
{"angle": "N2-C3-C4", "value_degrees": 128.1}
{"angle": "N2-C3-C9", "value_degrees": 116.5}
{"angle": "C4-C3-C9", "value_degrees": 115.3}
{"angle": "C3-C4-O5", "value_degrees": 111.6}
{"angle": "C4-O5-C6", "value_degrees": 114.2}
{"angle": "O5-C6-C7", "value_degrees": 110.9}
{"angle": "O5-C6-O8", "value_degrees": 122.7}
{"angle": "C7-C6-O8", "value_degrees": 126.4}
{"angle": "C3-C9-F10", "value_degrees": 113.0}
{"angle": "C3-C9-F11", "value_degrees": 110.7}
{"angle": "C3-C9-F12", "value_degrees": 110.3}
{"angle": "F10-C9-F11", "value_degrees": 107.7}
{"angle": "F10-C9-F12", "value_degrees": 107.9}

### NS(=O)(=O)[C@H]1[C@H](F)C[C@]1(NC(=O)N[C@H]1CCN1)C(F)F

{"bond": "N1-S2", "length_angstrom": 1.616}
{"bond": "S2=O3", "length_angstrom": 1.431}
{"bond": "S2=O4", "length_angstrom": 1.425}
{"bond": "S2-C5", "length_angstrom": 1.779}
{"bond": "C5-C6", "length_angstrom": 1.534}
{"bond": "C6-F7", "length_angstrom": 1.368}
{"bond": "C6-C8", "length_angstrom": 1.528}
{"bond": "C8-C9", "length_angstrom": 1.547}
{"bond": "C9-N10", "length_angstrom": 1.435}
{"bond": "N10-C11", "length_angstrom": 1.356}
{"bond": "C11=O12", "length_angstrom": 1.230}
{"bond": "C11-N13", "length_angstrom": 1.377}
{"bond": "N13-C14", "length_angstrom": 1.455}
{"bond": "C14-C15", "length_angstrom": 1.537}
{"bond": "C15-C16", "length_angstrom": 1.540}
{"bond": "C16-N17", "length_angstrom": 1.499}
{"bond": "C9-C18", "length_angstrom": 1.521}
{"bond": "C18-F19", "length_angstrom": 1.357}
{"bond": "C18-F20", "length_angstrom": 1.362}
{"bond": "C9-C5", "length_angstrom": 1.574}
{"bond": "N17-C14", "length_angstrom": 1.490}

{"angle": "N1-S2-O3", "value_degrees": 107.3}
{"angle": "N1-S2-O4", "value_degrees": 107.5}
{"angle": "N1-S2-C5", "value_degrees": 108.1}
{"angle": "O3-S2-O4", "value_degrees": 120.9}
{"angle": "O3-S2-C5", "value_degrees": 107.0}
{"angle": "O4-S2-C5", "value_degrees": 105.5}
{"angle": "S2-C5-C6", "value_degrees": 115.3}
{"angle": "S2-C5-C9", "value_degrees": 124.5}
{"angle": "C6-C5-C9", "value_degrees": 87.8}
{"angle": "C5-C6-F7", "value_degrees": 115.9}
{"angle": "C5-C6-C8", "value_degrees": 89.3}
{"angle": "F7-C6-C8", "value_degrees": 115.9}
{"angle": "C6-C8-C9", "value_degrees": 89.0}
{"angle": "C8-C9-N10", "value_degrees": 110.0}

### NS(=O)(=O)[C@H]1[C@H](F)C[C@]1(NC(=O)N[C@@H]1CCN1)C(F)F

{"bond": "N1-S2", "length_angstrom": 1.618}
{"bond": "S2=O3", "length_angstrom": 1.425}
{"bond": "S2=O4", "length_angstrom": 1.430}
{"bond": "S2-C5", "length_angstrom": 1.779}
{"bond": "C5-C6", "length_angstrom": 1.535}
{"bond": "C6-F7", "length_angstrom": 1.367}
{"bond": "C6-C8", "length_angstrom": 1.528}
{"bond": "C8-C9", "length_angstrom": 1.546}
{"bond": "C9-N10", "length_angstrom": 1.440}
{"bond": "N10-C11", "length_angstrom": 1.373}
{"bond": "C11=O12", "length_angstrom": 1.231}
{"bond": "C11-N13", "length_angstrom": 1.355}
{"bond": "N13-C14", "length_angstrom": 1.444}
{"bond": "C14-C15", "length_angstrom": 1.542}
{"bond": "C15-C16", "length_angstrom": 1.540}
{"bond": "C16-N17", "length_angstrom": 1.486}
{"bond": "C9-C18", "length_angstrom": 1.522}
{"bond": "C18-F19", "length_angstrom": 1.356}
{"bond": "C18-F20", "length_angstrom": 1.361}
{"bond": "C9-C5", "length_angstrom": 1.577}
{"bond": "N17-C14", "length_angstrom": 1.464}

{"angle": "N1-S2-O3", "value_degrees": 107.4}
{"angle": "N1-S2-O4", "value_degrees": 107.4}
{"angle": "N1-S2-C5", "value_degrees": 108.4}
{"angle": "O3-S2-O4", "value_degrees": 121.0}
{"angle": "O3-S2-C5", "value_degrees": 105.5}
{"angle": "O4-S2-C5", "value_degrees": 106.7}
{"angle": "S2-C5-C6", "value_degrees": 114.3}
{"angle": "S2-C5-C9", "value_degrees": 124.4}
{"angle": "C6-C5-C9", "value_degrees": 88.1}
{"angle": "C5-C6-F7", "value_degrees": 115.7}
{"angle": "C5-C6-C8", "value_degrees": 89.5}
{"angle": "F7-C6-C8", "value_degrees": 115.6}
{"angle": "C6-C8-C9", "value_degrees": 89.5}
{"angle": "C8-C9-N10", "value_degrees": 110.6}

### NS(=O)(=O)[C@H]1[C@H](F)C[C@@]1(NC(=O)N[C@H]1CCN1)C(F)F

{"bond": "N1-S2", "length_angstrom": 1.621}
{"bond": "S2=O3", "length_angstrom": 1.426}
{"bond": "S2=O4", "length_angstrom": 1.425}
{"bond": "S2-C5", "length_angstrom": 1.790}
{"bond": "C5-C6", "length_angstrom": 1.534}
{"bond": "C6-F7", "length_angstrom": 1.370}
{"bond": "C6-C8", "length_angstrom": 1.532}
{"bond": "C8-C9", "length_angstrom": 1.549}
{"bond": "C9-N10", "length_angstrom": 1.447}
{"bond": "N10-C11", "length_angstrom": 1.377}
{"bond": "C11=O12", "length_angstrom": 1.226}
{"bond": "C11-N13", "length_angstrom": 1.358}
{"bond": "N13-C14", "length_angstrom": 1.438}
{"bond": "C14-C15", "length_angstrom": 1.547}
{"bond": "C15-C16", "length_angstrom": 1.539}
{"bond": "C16-N17", "length_angstrom": 1.484}
{"bond": "C9-C18", "length_angstrom": 1.528}
{"bond": "C18-F19", "length_angstrom": 1.352}
{"bond": "C18-F20", "length_angstrom": 1.369}
{"bond": "C9-C5", "length_angstrom": 1.557}
{"bond": "N17-C14", "length_angstrom": 1.461}

{"angle": "N1-S2-O3", "value_degrees": 106.8}
{"angle": "N1-S2-O4", "value_degrees": 107.6}
{"angle": "N1-S2-C5", "value_degrees": 107.8}
{"angle": "O3-S2-O4", "value_degrees": 121.6}
{"angle": "O3-S2-C5", "value_degrees": 104.9}
{"angle": "O4-S2-C5", "value_degrees": 107.5}
{"angle": "S2-C5-C6", "value_degrees": 116.7}
{"angle": "S2-C5-C9", "value_degrees": 125.3}
{"angle": "C6-C5-C9", "value_degrees": 88.7}
{"angle": "C5-C6-F7", "value_degrees": 114.8}
{"angle": "C5-C6-C8", "value_degrees": 88.9}
{"angle": "F7-C6-C8", "value_degrees": 115.1}
{"angle": "C6-C8-C9", "value_degrees": 89.0}
{"angle": "C8-C9-N10", "value_degrees": 113.4}